# Tautomers (computed, gas phase, 298.15 K, machine-learned potential, ±0.4 kcal/mol)

{"tautomer_a": "CC(CC(=N)O)CN(C)C", "tautomer_b": "CC(CC(N)=O)CN(C)C", "delta_h_a_to_b_kcal_per_mol": -11.1, "delta_g_a_to_b_kcal_per_mol": -11.2}
{"tautomer_a": "CC(C=C(N)O)CN(C)C", "tautomer_b": "CC(CC(N)=O)CN(C)C", "delta_h_a_to_b_kcal_per_mol": -20.9, "delta_g_a_to_b_kcal_per_mol": -20.8}
{"tautomer_a": "CC(C=C(N)O)CS(C)(=O)=O", "tautomer_b": "CC(CC(N)=O)CS(C)(=O)=O", "delta_h_a_to_b_kcal_per_mol": -20.1, "delta_g_a_to_b_kcal_per_mol": -20.3}
{"tautomer_a": "CC(CC(=N)O)CS(C)(=O)=O", "tautomer_b": "CC(CC(N)=O)CS(C)(=O)=O", "delta_h_a_to_b_kcal_per_mol": -13.9, "delta_g_a_to_b_kcal_per_mol": -14.4}
{"tautomer_a": "CC(CC(=N)O)C[N+](=O)[O-]", "tautomer_b": "CC(CC(N)=O)C[N+](=O)[O-]", "delta_h_a_to_b_kcal_per_mol": -12.6, "delta_g_a_to_b_kcal_per_mol": -12.6}
{"tautomer_a": "CC(C=C(N)O)C[N+](=O)[O-]", "tautomer_b": "CC(CC(N)=O)C[N+](=O)[O-]", "delta_h_a_to_b_kcal_per_mol": -21.5, "delta_g_a_to_b_kcal_per_mol": -21.8}
{"tautomer_a": "CC(C=C(N)O)C=[N+]([O-])O", "tautomer_b": "CC(CC(N)=O)C[N+](=O)[O-]", "delta_h_a_to_b_kcal_per_mol": -31.4, "delta_g_a_to_b_kcal_per_mol": -31.4}
{"tautomer_a": "CC(C=[N+]([O-])O)CC(N)=O", "tautomer_b": "CC(CC(N)=O)C[N+](=O)[O-]", "delta_h_a_to_b_kcal_per_mol": -12.8, "delta_g_a_to_b_kcal_per_mol": -12.0}
{"tautomer_a": "CC(C=CO)CC(F)(F)F", "tautomer_b": "CC(CC=O)CC(F)(F)F", "delta_h_a_to_b_kcal_per_mol": -8.3, "delta_g_a_to_b_kcal_per_mol": -8.6}
{"tautomer_a": "CC(C=CO)CC(=N)O", "tautomer_b": "CC(CC=O)CC(N)=O", "delta_h_a_to_b_kcal_per_mol": -18.0, "delta_g_a_to_b_kcal_per_mol": -18.6}
{"tautomer_a": "CC(C=CO)CC(N)=O", "tautomer_b": "CC(CC=O)CC(N)=O", "delta_h_a_to_b_kcal_per_mol": -9.3, "delta_g_a_to_b_kcal_per_mol": -9.0}
{"tautomer_a": "CC(C=C(N)O)CC=O", "tautomer_b": "CC(CC=O)CC(N)=O", "delta_h_a_to_b_kcal_per_mol": -20.1, "delta_g_a_to_b_kcal_per_mol": -20.3}
{"tautomer_a": "CC(CC=O)CC(=N)O", "tautomer_b": "CC(CC=O)CC(N)=O", "delta_h_a_to_b_kcal_per_mol": -12.2, "delta_g_a_to_b_kcal_per_mol": -11.9}
{"tautomer_a": "CC(C=C(O)O)CCN", "tautomer_b": "CC(CCN)CC(=O)O", "delta_h_a_to_b_kcal_per_mol": -23.2, "delta_g_a_to_b_kcal_per_mol": -24.0}
{"tautomer_a": "CC(C=C(N)O)CCN", "tautomer_b": "CC(CCN)CC(N)=O", "delta_h_a_to_b_kcal_per_mol": -20.5, "delta_g_a_to_b_kcal_per_mol": -20.6}
{"tautomer_a": "CC(CCN)CC(=N)O", "tautomer_b": "CC(CCN)CC(N)=O", "delta_h_a_to_b_kcal_per_mol": -11.5, "delta_g_a_to_b_kcal_per_mol": -12.2}
{"tautomer_a": "CC(C=[N+]([O-])O)CCN", "tautomer_b": "CC(CCN)C[N+](=O)[O-]", "delta_h_a_to_b_kcal_per_mol": -10.5, "delta_g_a_to_b_kcal_per_mol": -10.0}
{"tautomer_a": "CC(C=C(O)O)CCO", "tautomer_b": "CC(CCO)CC(=O)O", "delta_h_a_to_b_kcal_per_mol": -24.1, "delta_g_a_to_b_kcal_per_mol": -24.2}
{"tautomer_a": "CC(CCO)CC(=N)O", "tautomer_b": "CC(CCO)CC(N)=O", "delta_h_a_to_b_kcal_per_mol": -14.7, "delta_g_a_to_b_kcal_per_mol": -14.2}
{"tautomer_a": "CC(C=C(N)O)CCO", "tautomer_b": "CC(CCO)CC(N)=O", "delta_h_a_to_b_kcal_per_mol": -23.7, "delta_g_a_to_b_kcal_per_mol": -23.7}
{"tautomer_a": "CC(C=[N+]([O-])O)CCO", "tautomer_b": "CC(CCO)C[N+](=O)[O-]", "delta_h_a_to_b_kcal_per_mol": -8.7, "delta_g_a_to_b_kcal_per_mol": -9.2}
{"tautomer_a": "CC(C=C(O)O)CCc1ccccc1", "tautomer_b": "CC(CCc1ccccc1)CC(=O)O", "delta_h_a_to_b_kcal_per_mol": -25.2, "delta_g_a_to_b_kcal_per_mol": -24.6}